Computed bonds broken and formed (gas phase, 298.15 K, bond dissociation enthalpies in kJ/mol, machine-learned potential, ±2 kJ/mol):

(4-chlorophenyl)benzene (Clc1ccc(-c2ccccc2)cc1) + bromine (BrBr) → Clc1ccc(-c2cccc(Br)c2)cc1 + hydrogen bromide (Br): ΔH -44.1 kJ/mol
  broken: C-H in (4-chlorophenyl)benzene (Clc1ccc(-c2ccccc2)cc1) 471.5, Br-Br in bromine (BrBr) 192.5
  formed: C-Br in Clc1ccc(-c2cccc(Br)c2)cc1 343.4, H-Br in hydrogen bromide (Br) 364.7

trifluoromethoxybenzene (FC(F)(F)Oc1ccccc1) + hydrogen ([H][H]) → phenol (Oc1ccccc1) + fluoroform (FC(F)F): ΔH -36.4 kJ/mol
  broken: O-C in trifluoromethoxybenzene (FC(F)(F)Oc1ccccc1) 340.9, H-H in hydrogen ([H][H]) 435.4
  formed: O-H in phenol (Oc1ccccc1) 366.6, C-H in fluoroform (FC(F)F) 446.1